**Conformers, computed (isolated molecules, atoms numbered as in the SMILES, hydrogens last, from a machine-learned potential, ±0.4 kJ/mol)**

OC[C@@]1(/C=N/c2cnno2)CCN(CCC(F)F)CN1:

conformer,shape,relative energy (kJ/mol)
1,H21-O1-C2-C3 173°; O1-C2-C3-C4 -65°; C2-C3-C4-N5 -136°; C4-N5-C6-C7 178°; C12-N13-C14-C15 156°; C2 on C3 axial; C4 on C3 equatorial; C14 on N13 axial,0.00
2,H21-O1-C2-C3 66°; O1-C2-C3-C4 -69°; C2-C3-C4-N5 19°; C4-N5-C6-C7 179°; C12-N13-C14-C15 156°; C2 on C3 axial; C4 on C3 equatorial; C14 on N13 axial; hydrogen bond O1-H···N5 2.14 Å,1.04
3,H21-O1-C2-C3 -46°; O1-C2-C3-C4 175°; C2-C3-C4-N5 89°; C4-N5-C6-C7 -174°; C12-N13-C14-C15 -66°; hydrogen bond O1-H···N20 2.23 Å,1.79
4,H21-O1-C2-C3 172°; O1-C2-C3-C4 -64°; C2-C3-C4-N5 -137°; C4-N5-C6-C7 176°; C12-N13-C14-C15 168°; C2 on C3 axial; C4 on C3 equatorial; C14 on N13 axial,8.01
5,H21-O1-C2-C3 -45°; O1-C2-C3-C4 175°; C2-C3-C4-N5 86°; C4-N5-C6-C7 -177°; C12-N13-C14-C15 -66°; hydrogen bond O1-H···N20 2.22 Å,8.26

COc1ccc2nc(C(C)=O)[nH]c2c1:

conformer,shape,relative energy (kJ/mol)
1,C1-O2-C3-C4 180°; N7-C8-C9-C10 0°,0.00
2,C1-O2-C3-C4 0°; N7-C8-C9-C10 0°,3.77

COC(=O)CNC(=O)NCCc1ccccc1:

conformer,shape,relative energy (kJ/mol)
1,C1-O2-C3-O4 0°; O2-C3-C5-N6 -172°; C3-C5-N6-C7 -163°; C5-N6-C7-O8 -11°; N6-C7-N9-C10 164°,0.00
2,C1-O2-C3-O4 1°; O2-C3-C5-N6 167°; C3-C5-N6-C7 -75°; C5-N6-C7-O8 -15°; N6-C7-N9-C10 168°,0.97
3,C1-O2-C3-O4 1°; O2-C3-C5-N6 -173°; C3-C5-N6-C7 -159°; C5-N6-C7-O8 -11°; N6-C7-N9-C10 168°,4.50
4,C1-O2-C3-O4 3°; O2-C3-C5-N6 17°; C3-C5-N6-C7 67°; C5-N6-C7-O8 13°; N6-C7-N9-C10 -166°,5.67
5,C1-O2-C3-O4 1°; O2-C3-C5-N6 -175°; C3-C5-N6-C7 -163°; C5-N6-C7-O8 166°; N6-C7-N9-C10 -164°,7.97

CN(CC(C)(C)C)C(=O)CS(C)(=O)=O:

conformer,shape,relative energy (kJ/mol)
1,C1-N2-C3-C4 -86°; N2-C3-C4-C5 -179°; C1-N2-C8-O9 -178°; N2-C8-C10-S11 94°; C8-C10-S11-C12 64°,0.00
2,C1-N2-C3-C4 89°; N2-C3-C4-C5 -62°; C1-N2-C8-O9 173°; N2-C8-C10-S11 98°; C8-C10-S11-C12 65°,3.36
3,C1-N2-C3-C4 88°; N2-C3-C4-C5 -58°; C1-N2-C8-O9 -4°; N2-C8-C10-S11 -96°; C8-C10-S11-C12 -65°,4.78